A distorted molecule: calculated positions (Å) and forces (meV/Å, ±9); atoms in the order of the SMILES, hydrogens last

# O=C(/C=C/CF)CO

Energy above the relaxed shape: 3300 meV

O1: at (0.698, 1.823, -0.219); force (-1058, -1873, 3000)
C2: at (0.355, 0.666, -0.567); force (2897, 5537, -6037)
C3: at (-0.124, -0.499, 0.021); force (979, 6320, 9009)
C4: at (-0.337, -0.269, 1.403); force (-466, -60, -2891)
C5: at (-0.982, -1.229, 2.275); force (5825, -5896, -2212)
F6: at (-1.181, -2.626, 1.497); force (-77, 3110, 1110)
C7: at (0.634, 0.743, -2.117); force (-1276, -7608, 2137)
O8: at (1.162, 1.790, -2.596); force (1757, 2349, -4471)
H9: at (-0.422, -1.254, -0.463); force (-1883, -5802, -3447)
H10: at (-0.203, 0.741, 1.881); force (334, -1055, -884)
H11: at (-1.882, -0.961, 2.578); force (-3880, 848, 1970)
H12: at (-0.164, -1.699, 2.936); force (-1847, 1285, 0)
H13: at (1.255, -0.156, -2.361); force (394, 169, 534)
H14: at (-0.200, 0.388, -2.658); force (-1949, 124, -616)
H15: at (1.253, 2.449, -1.986); force (251, 2552, 2800)